# Reaction enthalpies from bond strengths (computed, isolated molecules, 298.15 K, bond dissociation enthalpies in kJ/mol, ±3 kJ/mol)

C=Cc1cccc(CCC(F)(F)F)c1 + OO → C=CO + Oc1cccc(CCC(F)(F)F)c1
Broken: C-C in C=Cc1cccc(CCC(F)(F)F)c1 485.0, O-O in OO 209.5
Formed: C-O in C=CO 458.8, C-O in Oc1cccc(CCC(F)(F)F)c1 466.9
ΔH = 694.5 - 925.7 = -231.2 kJ/mol